# Geometry, computed (isolated molecules, Å, at the energy minimum)

## N[C@@](O)(/C=N/O)c1cc([N+](=O)[O-])cnn1, C6H7N5O4

Rotational constants (GHz): 0.921, 0.394, 0.349

22
C6H7N5O4
H 0.191 3.260 -0.478
C -0.928 -0.383 -0.321
C 0.906 1.382 -0.263
H 2.543 0.691 -1.010
N 0.718 0.704 2.048
O -2.798 -3.364 -0.648
O 2.175 1.573 -0.848
H -0.030 2.313 -1.784
O -3.424 -1.396 0.024
H -1.660 0.329 0.025
C 0.408 -0.029 -0.537
C -1.227 -1.690 -0.582
O 0.950 1.118 3.360
C 1.040 1.614 1.224
H -0.449 -3.592 -1.250
C -0.233 -2.557 -1.035
H 0.683 0.353 3.875
N 1.014 -2.153 -1.224
N -2.594 -2.189 -0.386
N -0.059 2.324 -0.771
H 1.448 2.569 1.548
N 1.324 -0.880 -0.966

## N[C@@](O)(Cl)[C@H]1CCC[C@@H](C(=O)O)CS1, C8H14ClNO3S

Rotational constants (GHz): 1.259, 0.288, 0.273

28
C8H14ClNO3S
O 1.094 -0.319 -4.044
H -0.987 1.295 -1.700
Cl -0.435 -1.421 3.830
C 0.916 -0.875 -1.751
H -1.067 -1.017 -2.557
S 0.966 -1.346 1.031
H 1.421 0.356 2.750
C -1.171 0.469 -1.010
H 0.289 1.407 0.305
C -0.655 0.872 0.376
C 1.321 0.138 -2.796
C -0.519 -0.306 1.337
H -1.416 1.347 4.082
H 1.164 -1.863 -2.141
H -2.256 0.351 -0.955
H -1.359 1.572 0.822
H 1.869 0.441 -0.322
C -0.610 -0.828 -1.584
N -1.561 0.963 3.159
O 0.679 0.878 3.090
H -0.885 -1.666 -0.942
C -0.452 0.172 2.798
O 1.754 1.241 -2.581
H 2.672 -1.097 -0.511
H -1.390 -0.958 1.250
H 1.333 0.399 -4.644
C 1.692 -0.621 -0.456
H -2.407 0.412 3.165

## N[C@@](O)(F)Oc1c(F)nnnc1Oc1c(Br)nnnc1SCCO, C9H8BrF2N7O4S

Rotational constants (GHz): 0.217, 0.177, 0.113

32
C9H8BrF2N7O4S
C 2.165 0.696 0.146
S 2.195 -1.018 0.458
C -2.536 -1.360 0.463
N -1.415 -0.176 2.048
H -2.675 -1.919 -4.013
C 2.254 -0.486 3.176
C -2.738 -0.448 -2.658
O -1.890 -1.256 -1.864
O 0.067 0.515 -1.063
F -4.002 -0.596 -2.163
O 1.138 -1.317 3.419
N 3.164 2.770 0.344
H 2.885 -0.464 4.068
N -0.637 0.361 1.127
C -0.785 0.013 -0.142
H 1.952 0.539 2.957
C 1.122 1.256 -0.586
Br -0.071 3.474 -1.885
H 4.021 -0.495 1.916
N 2.246 3.334 -0.420
F -3.487 -2.227 0.220
O -2.486 0.886 -2.528
N -2.576 -0.915 -3.972
H 0.331 -0.808 3.310
C -1.772 -0.862 -0.574
H -1.626 1.066 -2.924
H 3.297 -2.094 2.202
C 1.234 2.598 -0.866
N -2.355 -1.037 1.734
N 3.144 1.481 0.617
C 3.087 -1.038 2.033
H -3.252 -0.474 -4.578

## N[C@@](O)(OCC(F)(F)F)c1ocnc1Oc1nnsn1, C7H6F3N5O4S

Rotational constants (GHz): 0.363, 0.312, 0.209

26
C7H6F3N5O4S
N -2.767 1.739 -0.311
H -0.776 -2.058 0.794
C -0.867 -0.425 -2.103
H -3.741 2.240 1.514
C 3.122 0.254 -0.096
C -1.608 1.018 -0.450
F 3.909 1.276 -0.447
S -0.070 -2.253 -3.304
N -1.123 -2.594 -2.084
H 1.176 -0.282 2.695
N -0.057 -0.649 -3.109
H 1.496 1.515 0.406
F 3.425 -0.782 -0.879
C 1.672 0.654 -0.235
C -2.946 1.767 0.967
N -0.408 -1.566 1.600
F 3.431 -0.087 1.157
N -1.484 -1.489 -1.509
H -1.144 -1.501 2.292
O 0.866 -0.449 0.121
H 1.495 0.921 -1.277
O -2.004 1.126 1.688
O -1.079 0.834 -1.697
O 0.605 0.382 2.291
C -1.120 0.652 0.759
C -0.004 -0.244 1.218

## N[C@@](O)(c1ccnc([N+](=O)[O-])c1F)[C@H]1C[C@@H]2NCS[C@]2(CO)C1, C13H17FN4O4S

Rotational constants (GHz): 0.375, 0.153, 0.145

40
C13H17FN4O4S
H -1.167 1.748 -3.841
O 1.761 -4.165 3.072
F 0.126 -2.211 1.947
H -1.343 -0.482 2.695
H -0.403 0.424 3.678
C 1.292 -1.557 1.930
C -0.755 0.664 -2.031
C 2.479 -2.267 2.004
N 2.434 -3.733 2.147
C -2.162 0.964 -1.395
C -0.390 1.715 -3.069
H 0.852 0.650 -4.077
H -0.920 -0.716 0.368
H -2.964 -0.822 -0.858
C -0.641 0.342 0.366
C -2.728 -0.791 -2.846
O 3.066 -4.390 1.342
H 1.022 -0.117 -1.004
C 3.727 -0.400 1.856
C 2.596 0.404 1.779
H -2.589 1.848 -1.874
C 0.234 0.618 -0.856
H -3.188 -1.770 -2.947
N -3.087 -0.150 -1.608
H -0.351 2.695 -2.587
C 0.048 0.646 1.704
S -0.903 -0.972 -2.825
H -0.327 2.477 2.083
N -0.888 0.416 2.789
H 2.686 1.475 1.691
H 0.708 1.597 -0.744
H -2.742 0.950 0.710
C -1.882 1.194 0.089
H -1.638 2.246 0.251
C 1.329 -0.174 1.811
N 3.676 -1.729 1.960
O 0.883 1.504 -3.635
O 0.450 1.998 1.781
H -3.018 -0.163 -3.687
H 4.716 0.036 1.831

## N[C@@H](O)[C@@]1(N)C[C@@H]2SCN[C@@H](C(F)F)[C@@H]2O1, C8H15F2N3O2S

Rotational constants (GHz): 0.782, 0.335, 0.282

31
C8H15F2N3O2S
H 0.350 -2.731 -2.379
H -1.632 -1.587 -0.492
H -1.247 0.699 -1.028
C -0.541 -0.255 -3.335
C -0.433 1.846 1.997
N 1.486 -0.996 -2.214
H -0.806 -1.280 2.107
H -0.012 -0.461 -4.263
O 0.528 0.827 0.033
H -1.263 2.174 1.363
C 0.409 -0.018 -2.179
H 1.950 0.917 2.186
C -0.726 -1.140 -0.089
F -1.382 -1.303 -3.088
H -0.342 1.027 3.845
H -1.878 1.392 3.374
O 0.604 2.804 1.981
H 2.256 -0.641 -1.661
C 1.132 -2.316 -1.749
H -1.916 -0.119 1.372
C 0.146 0.557 1.402
N -0.917 1.698 3.348
H 1.688 -0.667 1.814
F -1.332 0.834 -3.512
S 0.589 -2.390 -0.011
N 1.268 0.169 2.201
H 2.002 -2.964 -1.808
H 0.404 3.401 2.706
H 0.859 0.955 -2.381
C -0.328 0.123 -0.849
C -0.916 -0.553 1.306